Calculated deprotonation enthalpies (isolated molecules, 298.15 K, ±0.5 kcal/mol):

CC(=O)Cn1cccc1

ion formed           atom  deprotonation enthalpy (kcal/mol)
CC(=O)[CH-]n1cccc1   C     353.2
[CH2-]C(=O)Cn1cccc1  C     358.8

CS(=O)n1cccc1

ion formed          atom  deprotonation enthalpy (kcal/mol)
[CH2-]S(=O)n1cccc1  C     358.1